## Conformers (calculated, gas phase, atoms numbered as in the SMILES, hydrogens last, ±0.1 kcal/mol)

### CC(C)[C@@H]1CCN[C@@H]2CCCN[C@H]21

conformer: shape, energy above the lowest (kcal/mol)
- 1: C1-C2-C4-C5 -58°; C2 on C4 equatorial; C9 on C8 equatorial; N12 on C13 equatorial; N7 on C8 equatorial; C4 on C13 equatorial, 0.00
- 2: C1-C2-C4-C5 82°; C2 on C4 equatorial; C9 on C8 equatorial; N12 on C13 equatorial; N7 on C8 equatorial; C4 on C13 equatorial, 1.84
- 3: C1-C2-C4-C5 170°; C2 on C4 equatorial; C9 on C8 equatorial; N12 on C13 equatorial; N7 on C8 equatorial; C4 on C13 equatorial, 3.66
- 4: C1-C2-C4-C5 -62°, 7.07

### CC(C)[C@@H]1CCN[C@H]2CCCN[C@H]21

- 1: C1-C2-C4-C5 -180°; C2 on C4 axial; C9 on C8 equatorial; N12 on C13 axial; N7 on C8 axial; C4 on C13 equatorial, 0.00
- 2: C1-C2-C4-C5 -63°; C2 on C4 equatorial; C9 on C8 axial; N12 on C13 equatorial; N7 on C8 equatorial; C4 on C13 axial, 1.18
- 3: C1-C2-C4-C5 73°; C2 on C4 axial; C9 on C8 equatorial; N12 on C13 axial; N7 on C8 axial; C4 on C13 equatorial, 2.74
- 4: C1-C2-C4-C5 -73°; C2 on C4 axial; C9 on C8 equatorial; N12 on C13 axial; N7 on C8 axial; C4 on C13 equatorial, 2.76
- 5: C1-C2-C4-C5 -153°; C2 on C4 equatorial; C9 on C8 axial; N12 on C13 equatorial; N7 on C8 equatorial; C4 on C13 axial, 3.51

### CC(C)[C@@H]1CCN[C@@H]2CCS[C@@H](B(O)O)[C@@H]2C1

- 1: C1-C2-C4-C5 58°; S11-C12-B13-O14 122°; C12-B13-O14-H37 -176°; C12-B13-O15-H38 6°; N7 on C8 axial; B13 on C12 equatorial; C17 on C16 equatorial, 0.00
- 2: C1-C2-C4-C5 -47°; S11-C12-B13-O14 169°; C12-B13-O14-H37 177°; C12-B13-O15-H38 4°, 1.56
- 3: C1-C2-C4-C5 59°; S11-C12-B13-O14 -91°; C12-B13-O14-H37 176°; C12-B13-O15-H38 -175°, 4.87
- 4: C1-C2-C4-C5 77°; S11-C12-B13-O14 84°; C12-B13-O14-H37 -179°; C12-B13-O15-H38 175°; N7 on C8 equatorial; B13 on C12 axial; C17 on C16 axial, 5.33
- 5: C1-C2-C4-C5 66°; S11-C12-B13-O14 104°; C12-B13-O14-H37 -180°; C12-B13-O15-H38 176°, 8.40

### CC(C)[C@@H]1CCN[C@@H]2CCS[C@@H](B(O)O)[C@H]2C1

- 1: C1-C2-C4-C5 68°; S11-C12-B13-O14 86°; C12-B13-O14-H37 -175°; C12-B13-O15-H38 0°; N7 on C8 equatorial; B13 on C12 axial; C17 on C16 equatorial, 0.00
- 2: C1-C2-C4-C5 -67°; S11-C12-B13-O14 -93°; C12-B13-O14-H37 0°; C12-B13-O15-H38 -176°; N7 on C8 equatorial; B13 on C12 axial; C17 on C16 equatorial, 0.37
- 3: C1-C2-C4-C5 -165°; S11-C12-B13-O14 -99°; C12-B13-O14-H37 175°; C12-B13-O15-H38 -176°; N7 on C8 equatorial; B13 on C12 axial; C17 on C16 equatorial, 1.78
- 4: C1-C2-C4-C5 51°; S11-C12-B13-O14 -166°; C12-B13-O14-H37 -179°; C12-B13-O15-H38 -1°, 2.29
- 5: C1-C2-C4-C5 -166°; S11-C12-B13-O14 -97°; C12-B13-O14-H37 174°; C12-B13-O15-H38 -176°; N7 on C8 equatorial; B13 on C12 axial; C17 on C16 equatorial, 3.58

### CC(C)[C@@H]1CCN[C@@H]2CCS[C@H](B(O)O)[C@@H]2C1

- 1: C1-C2-C4-C5 -160°; S11-C12-B13-O14 -15°; C12-B13-O14-H37 0°; C12-B13-O15-H38 178°, 0.00
- 2: C1-C2-C4-C5 168°; S11-C12-B13-O14 32°; C12-B13-O14-H37 -3°; C12-B13-O15-H38 -177°; N7 on C8 equatorial; B13 on C12 equatorial; C17 on C16 axial, 0.66
- 3: C1-C2-C4-C5 70°; S11-C12-B13-O14 20°; C12-B13-O14-H37 -2°; C12-B13-O15-H38 -175°, 2.64
- 4: C1-C2-C4-C5 69°; S11-C12-B13-O14 -19°; C12-B13-O14-H37 0°; C12-B13-O15-H38 179°, 2.76
- 5: C1-C2-C4-C5 -171°; S11-C12-B13-O14 179°; C12-B13-O14-H37 179°; C12-B13-O15-H38 179°; N7 on C8 equatorial; B13 on C12 equatorial; C17 on C16 axial, 5.72

### CC(C)[C@@H]1CCN[C@@H]2CCS[C@H](B(O)O)[C@H]2C1

- 1: C1-C2-C4-C5 -74°; S11-C12-B13-O14 139°; C12-B13-O14-H37 180°; C12-B13-O15-H38 8°, 0.00
- 2: C1-C2-C4-C5 53°; S11-C12-B13-O14 133°; C12-B13-O14-H37 180°; C12-B13-O15-H38 7°; N7 on C8 equatorial; B13 on C12 equatorial; C17 on C16 equatorial, 0.39
- 3: C1-C2-C4-C5 69°; S11-C12-B13-O14 -90°; C12-B13-O14-H37 -3°; C12-B13-O15-H38 -175°, 1.08
- 4: C1-C2-C4-C5 71°; S11-C12-B13-O14 134°; C12-B13-O14-H37 -1°; C12-B13-O15-H38 6°; N7 on C8 equatorial; B13 on C12 equatorial; C17 on C16 equatorial, 2.56
- 5: C1-C2-C4-C5 50°; S11-C12-B13-O14 101°; C12-B13-O14-H37 -177°; C12-B13-O15-H38 178°; N7 on C8 equatorial; B13 on C12 equatorial; C17 on C16 equatorial, 4.57